Conformers, computed (isolated molecules, atoms numbered as in the SMILES, hydrogens last, machine-learned potential, ±0.1 kcal/mol):

CSc1ccc(-c2ccncc2)s1

{"conformer": "1", "shape": "C1-S2-C3-C4 104°; C5-C6-C7-C8 -159°", "energy_above_the_lowest_kcal_per_mol": 0.00}
{"conformer": "2", "shape": "C1-S2-C3-C4 96°; C5-C6-C7-C8 156°", "energy_above_the_lowest_kcal_per_mol": 0.02}

CC(=O)O[C@@H](F)COc1ccccc1

{"conformer": "1", "shape": "C1-C2-O4-C5 -178°; C2-O4-C5-F6 88°; O4-C5-C7-O8 71°; C5-C7-O8-C9 -178°; C7-O8-C9-C10 -1°", "energy_above_the_lowest_kcal_per_mol": 0.00}
{"conformer": "2", "shape": "C1-C2-O4-C5 -177°; C2-O4-C5-F6 83°; O4-C5-C7-O8 175°; C5-C7-O8-C9 177°; C7-O8-C9-C10 -178°", "energy_above_the_lowest_kcal_per_mol": 0.47}
{"conformer": "3", "shape": "C1-C2-O4-C5 180°; C2-O4-C5-F6 86°; O4-C5-C7-O8 70°; C5-C7-O8-C9 81°; C7-O8-C9-C10 -1°", "energy_above_the_lowest_kcal_per_mol": 0.94}
{"conformer": "4", "shape": "C1-C2-O4-C5 -175°; C2-O4-C5-F6 150°; O4-C5-C7-O8 176°; C5-C7-O8-C9 -178°; C7-O8-C9-C10 -2°", "energy_above_the_lowest_kcal_per_mol": 1.59}
{"conformer": "5", "shape": "C1-C2-O4-C5 -177°; C2-O4-C5-F6 82°; O4-C5-C7-O8 -57°; C5-C7-O8-C9 -179°; C7-O8-C9-C10 -2°", "energy_above_the_lowest_kcal_per_mol": 1.70}

O=C(O)CC/N=C/[C@@H]1CO1

{"conformer": "1", "shape": "O1-C2-O3-H11 1°; O1-C2-C4-C5 18°; C2-C4-C5-N6 70°; C4-C5-N6-C7 -116°; N6-C7-C8-C9 -146°", "energy_above_the_lowest_kcal_per_mol": 0.00}
{"conformer": "2", "shape": "O1-C2-O3-H11 0°; O1-C2-C4-C5 -18°; C2-C4-C5-N6 -72°; C4-C5-N6-C7 117°; N6-C7-C8-C9 -146°", "energy_above_the_lowest_kcal_per_mol": 0.56}
{"conformer": "3", "shape": "O1-C2-O3-H11 0°; O1-C2-C4-C5 -4°; C2-C4-C5-N6 175°; C4-C5-N6-C7 123°; N6-C7-C8-C9 -149°", "energy_above_the_lowest_kcal_per_mol": 1.12}

19
O=C(O)CC/N=C/[C@@H]1CO1 conformer 1, 0.00 kcal/mol
O 0.536 -2.037 -0.091
C -0.582 -2.092 -0.535
O -0.887 -2.791 -1.645
C -1.797 -1.439 0.063
C -1.430 -0.346 1.051
N -0.868 0.784 0.331
C 0.344 1.066 0.572
C 1.019 2.163 -0.146
C 2.443 2.038 -0.469
O 2.016 2.858 0.614
H -0.065 -3.200 -1.944
H -2.416 -1.044 -0.740
H -2.372 -2.226 0.557
H -2.338 -0.007 1.547
H -0.742 -0.740 1.805
H 0.952 0.520 1.299
H 0.385 2.786 -0.763
H 2.970 1.137 -0.181
H 2.833 2.571 -1.326

19
O=C(O)CC/N=C/[C@@H]1CO1 conformer 2, 0.56 kcal/mol
O -1.294 -1.946 -0.270
C -0.243 -2.325 -0.717
O -0.155 -3.064 -1.840
C 1.108 -2.077 -0.105
C 1.075 -0.931 0.891
N 0.935 0.326 0.175
C -0.116 1.000 0.396
C -0.327 2.292 -0.284
C -1.036 3.374 0.406
O -1.690 2.603 -0.595
H -1.060 -3.195 -2.150
H 1.412 -3.004 0.384
H 1.827 -1.879 -0.899
H 0.267 -1.089 1.612
H 2.023 -0.904 1.426
H -0.907 0.672 1.079
H 0.392 2.537 -1.055
H -1.395 3.213 1.414
H -0.816 4.397 0.131

19
O=C(O)CC/N=C/[C@@H]1CO1 conformer 3, 1.12 kcal/mol
O -3.529 0.478 -1.241
C -2.735 -0.218 -1.818
O -2.968 -0.722 -3.047
C -1.394 -0.641 -1.293
C -1.080 0.003 0.046
N 0.168 -0.540 0.550
C 1.098 0.283 0.800
C 2.395 -0.181 1.325
C 3.168 0.682 2.223
O 3.532 0.554 0.854
H -3.845 -0.412 -3.305
H -0.638 -0.391 -2.037
H -1.388 -1.727 -1.202
H -1.051 1.093 -0.054
H -1.870 -0.244 0.754
H 0.999 1.364 0.641
H 2.524 -1.254 1.376
H 2.766 1.649 2.501
H 3.849 0.224 2.928

O=C(O)CC/N=C\[C@@H]1CO1

{"conformer": "1", "shape": "O1-C2-O3-H11 -1°; O1-C2-C4-C5 -18°; C2-C4-C5-N6 -71°; C4-C5-N6-C7 113°; N6-C7-C8-C9 -144°", "energy_above_the_lowest_kcal_per_mol": 0.00}
{"conformer": "2", "shape": "O1-C2-O3-H11 0°; O1-C2-C4-C5 20°; C2-C4-C5-N6 74°; C4-C5-N6-C7 -119°; N6-C7-C8-C9 -129°", "energy_above_the_lowest_kcal_per_mol": 0.34}
{"conformer": "3", "shape": "O1-C2-O3-H11 -1°; O1-C2-C4-C5 -3°; C2-C4-C5-N6 179°; C4-C5-N6-C7 173°; N6-C7-C8-C9 -134°", "energy_above_the_lowest_kcal_per_mol": 1.64}
{"conformer": "4", "shape": "O1-C2-O3-H11 0°; O1-C2-C4-C5 -14°; C2-C4-C5-N6 -71°; C4-C5-N6-C7 124°; N6-C7-C8-C9 141°", "energy_above_the_lowest_kcal_per_mol": 2.02}

19
O=C(O)CC/N=C\[C@@H]1CO1 conformer 1, 0.00 kcal/mol
O -0.117 1.513 0.738
C -1.306 1.348 0.633
O -2.160 2.365 0.412
C -2.020 0.032 0.758
C -1.074 -1.146 0.597
N -0.668 -1.236 -0.795
C 0.537 -1.023 -1.134
C 1.717 -0.682 -0.304
C 2.697 0.249 -0.864
O 2.957 -1.150 -0.860
H -1.625 3.168 0.376
H -2.491 0.017 1.743
H -2.817 -0.009 0.017
H -1.620 -2.059 0.831
H -0.250 -1.049 1.305
H 0.772 -1.097 -2.196
H 1.654 -0.757 0.771
H 3.300 0.837 -0.185
H 2.514 0.679 -1.842

19
O=C(O)CC/N=C\[C@@H]1CO1 conformer 2, 0.34 kcal/mol
O 0.871 -0.867 1.636
C 1.173 -1.744 0.868
O 2.266 -2.511 1.036
C 0.388 -2.143 -0.350
C -0.562 -1.046 -0.794
N 0.202 0.027 -1.412
C 0.172 1.197 -0.918
C -0.548 1.693 0.284
C -1.385 2.893 0.153
O -0.089 2.975 0.728
H 2.691 -2.205 1.847
H 1.079 -2.402 -1.150
H -0.164 -3.048 -0.090
H -1.218 -1.449 -1.566
H -1.183 -0.731 0.047
H 0.748 1.969 -1.426
H -0.747 0.996 1.084
H -2.208 3.036 0.841
H -1.485 3.359 -0.819

19
O=C(O)CC/N=C\[C@@H]1CO1 conformer 3, 1.64 kcal/mol
O 1.025 -1.008 -2.878
C -0.142 -0.718 -2.941
O -0.889 -0.959 -4.037
C -0.941 -0.061 -1.856
C -0.131 0.143 -0.592
N -0.966 0.817 0.400
C -0.507 0.956 1.576
C 0.811 0.511 2.091
C 0.866 -0.184 3.384
O 1.236 1.183 3.281
H -0.299 -1.369 -4.682
H -1.825 -0.667 -1.656
H -1.309 0.895 -2.229
H 0.225 -0.823 -0.225
H 0.752 0.745 -0.816
H -1.132 1.455 2.314
H 1.603 0.326 1.377
H -0.058 -0.370 3.917
H 1.679 -0.873 3.573

19
O=C(O)CC/N=C\[C@@H]1CO1 conformer 4, 2.02 kcal/mol
O -1.910 0.490 0.577
C -2.193 0.385 -0.590
O -3.296 0.949 -1.118
C -1.415 -0.388 -1.618
C -0.026 -0.755 -1.128
N 0.791 0.449 -1.082
C 1.349 0.768 0.014
C 1.246 0.027 1.310
C 2.410 -0.104 2.181
O 1.972 -1.209 1.386
H -3.745 1.399 -0.392
H -1.361 0.204 -2.530
H -1.993 -1.285 -1.849
H -0.088 -1.286 -0.177
H 0.435 -1.421 -1.857
H 1.952 1.674 0.011
H 0.254 -0.009 1.746
H 3.350 0.334 1.869
H 2.268 -0.223 3.246

C=C(S)/C=C/c1ccc(C(F)(F)F)cc1

{"conformer": "1", "shape": "C1-C2-S3-H18 137°; C1-C2-C4-C5 171°; C4-C5-C6-C7 171°; C8-C9-C10-F11 168°", "energy_above_the_lowest_kcal_per_mol": 0.00}
{"conformer": "2", "shape": "C1-C2-S3-H18 1°; C1-C2-C4-C5 -179°; C4-C5-C6-C7 12°; C8-C9-C10-F11 -141°", "energy_above_the_lowest_kcal_per_mol": 0.00}
{"conformer": "3", "shape": "C1-C2-S3-H18 146°; C1-C2-C4-C5 -43°; C4-C5-C6-C7 166°; C8-C9-C10-F11 79°", "energy_above_the_lowest_kcal_per_mol": 1.95}
{"conformer": "4", "shape": "C1-C2-S3-H18 -9°; C1-C2-C4-C5 -37°; C4-C5-C6-C7 168°; C8-C9-C10-F11 44°", "energy_above_the_lowest_kcal_per_mol": 2.65}

C=C(S)/C=C\c1ccc(C(F)(F)F)cc1

{"conformer": "1", "shape": "C1-C2-S3-H18 155°; C1-C2-C4-C5 -59°; C4-C5-C6-C7 145°; C8-C9-C10-F11 -38°", "energy_above_the_lowest_kcal_per_mol": 0.00}
{"conformer": "2", "shape": "C1-C2-S3-H18 -9°; C1-C2-C4-C5 -59°; C4-C5-C6-C7 -38°; C8-C9-C10-F11 -49°", "energy_above_the_lowest_kcal_per_mol": 0.50}
{"conformer": "3", "shape": "C1-C2-S3-H18 168°; C1-C2-C4-C5 146°; C4-C5-C6-C7 -38°; C8-C9-C10-F11 22°", "energy_above_the_lowest_kcal_per_mol": 0.71}
{"conformer": "4", "shape": "C1-C2-S3-H18 -179°; C1-C2-C4-C5 -141°; C4-C5-C6-C7 35°; C8-C9-C10-F11 148°", "energy_above_the_lowest_kcal_per_mol": 0.73}
{"conformer": "5", "shape": "C1-C2-S3-H18 -163°; C1-C2-C4-C5 133°; C4-C5-C6-C7 148°; C8-C9-C10-F11 -165°", "energy_above_the_lowest_kcal_per_mol": 0.74}